**Calculated bond lengths and angles of COC[C@@H]1CC[C@@H](S)C1 (isolated molecules, atoms numbered as in the SMILES, hydrogens last)**

bond	length (Å)
C1-O2	1.408
O2-C3	1.412
C3-C4	1.514
C4-C5	1.551
C5-C6	1.530
C6-C7	1.525
C7-S8	1.807
C7-C9	1.527
C9-C4	1.544

angle	value (degrees)
C1-O2-C3	111.6
O2-C3-C4	109.0
C3-C4-C5	112.1
C3-C4-C9	112.3
C5-C4-C9	105.5
C4-C5-C6	105.6
C5-C6-C7	102.7
C6-C7-S8	115.8
C6-C7-C9	103.1
S8-C7-C9	115.4
C7-C9-C4	104.7